Computed reaction thermochemistry (gas phase, 298.15 K, from a machine-learned potential, ±0.8 kcal/mol)

reaction                                                                    ΔH (kcal/mol)  Gibbs energy of reaction (kcal/mol)
CC(Cc1ccccc1)C1CC1 + O[N+](=O)[O-] -> CC(Cc1ccc([N+](=O)[O-])cc1)C1CC1 + O  -31.4          -29.7
CC(Cc1ccccc1)CC(F)(F)F + C -> CC(C)Cc1ccccc1 + CC(F)(F)F                    1.1            -1.1